## Bond dissociation enthalpies (calculated, isolated molecules, 298.15 K, some bonds left out, ±0.5 kcal/mol)

### CS(=O)(=O)N(C(=O)O)c1ccc(N)cc1

{"bond": "C-H", "radicals_formed": "CS(=O)(=O)N(C(=O)O)c1[c]cc(N)cc1 + [H] (hydrogen atom)", "bond_dissociation_enthalpy_kcal_per_mol": 113.8}
{"bond": "C-H", "radicals_formed": "CS(=O)(=O)N(C(=O)O)c1c[c]c(N)cc1 + [H] (hydrogen atom)", "bond_dissociation_enthalpy_kcal_per_mol": 113.7}
{"bond": "O-H", "radicals_formed": "CS(=O)(=O)N(C([O])=O)c1ccc(N)cc1 + [H] (hydrogen atom)", "bond_dissociation_enthalpy_kcal_per_mol": 109.4}
{"bond": "C-N", "radicals_formed": "CS(=O)(=O)[N]C(=O)O + Nc1cc[c]cc1", "bond_dissociation_enthalpy_kcal_per_mol": 108.4}
{"bond": "C-O", "radicals_formed": "CS(=O)(=O)N([C]=O)c1ccc(N)cc1 + [OH] (hydroxyl radical)", "bond_dissociation_enthalpy_kcal_per_mol": 107.9}
{"bond": "C-N", "radicals_formed": "CS(=O)(=O)N(C(=O)O)c1cc[c]cc1 + [NH2] (amino radical)", "bond_dissociation_enthalpy_kcal_per_mol": 105.5}
{"bond": "C-H", "radicals_formed": "[CH2]S(=O)(=O)N(C(=O)O)c1ccc(N)cc1 + [H] (hydrogen atom)", "bond_dissociation_enthalpy_kcal_per_mol": 104.1}
{"bond": "N-H", "radicals_formed": "CS(=O)(=O)N(C(=O)O)c1ccc([NH])cc1 + [H] (hydrogen atom)", "bond_dissociation_enthalpy_kcal_per_mol": 92.4}
{"bond": "C-S", "radicals_formed": "[CH3] (methyl radical) + Nc1ccc(N(C(=O)O)[S](=O)=O)cc1", "bond_dissociation_enthalpy_kcal_per_mol": 76.9}
{"bond": "C-N", "radicals_formed": "CS(=O)(=O)[N]c1ccc(N)cc1 + O=[C]O", "bond_dissociation_enthalpy_kcal_per_mol": 74.0}
{"bond": "N-S", "radicals_formed": "C[S](=O)=O + Nc1ccc([N]C(=O)O)cc1", "bond_dissociation_enthalpy_kcal_per_mol": 56.8}

### CS(=O)(=O)N(CN)C(=O)O

{"bond": "O-H", "radicals_formed": "CS(=O)(=O)N(CN)C([O])=O + [H] (hydrogen atom)", "bond_dissociation_enthalpy_kcal_per_mol": 111.5}
{"bond": "C-O", "radicals_formed": "CS(=O)(=O)N([C]=O)CN + [OH] (hydroxyl radical)", "bond_dissociation_enthalpy_kcal_per_mol": 109.1}
{"bond": "C-H", "radicals_formed": "[CH2]S(=O)(=O)N(CN)C(=O)O + [H] (hydrogen atom)", "bond_dissociation_enthalpy_kcal_per_mol": 104.8}
{"bond": "N-H", "radicals_formed": "CS(=O)(=O)N(C[NH])C(=O)O + [H] (hydrogen atom)", "bond_dissociation_enthalpy_kcal_per_mol": 102.5}
{"bond": "C-N", "radicals_formed": "CS(=O)(=O)[N]CN + O=[C]O", "bond_dissociation_enthalpy_kcal_per_mol": 95.0}
{"bond": "C-H", "radicals_formed": "CS(=O)(=O)N([CH]N)C(=O)O + [H] (hydrogen atom)", "bond_dissociation_enthalpy_kcal_per_mol": 94.2}
{"bond": "C-N", "radicals_formed": "CS(=O)(=O)[N]C(=O)O + [CH2]N", "bond_dissociation_enthalpy_kcal_per_mol": 93.7}
{"bond": "C-N", "radicals_formed": "[CH2]N(C(=O)O)S(C)(=O)=O + [NH2] (amino radical)", "bond_dissociation_enthalpy_kcal_per_mol": 88.5}
{"bond": "C-S", "radicals_formed": "[CH3] (methyl radical) + NCN(C(=O)O)[S](=O)=O", "bond_dissociation_enthalpy_kcal_per_mol": 77.9}
{"bond": "N-S", "radicals_formed": "C[S](=O)=O + NC[N]C(=O)O", "bond_dissociation_enthalpy_kcal_per_mol": 76.8}

### CS(=O)(=O)N(F)C(=O)O

{"bond": "O-H", "radicals_formed": "CS(=O)(=O)N(F)C([O])=O + [H] (hydrogen atom)", "bond_dissociation_enthalpy_kcal_per_mol": 112.9}
{"bond": "C-O", "radicals_formed": "CS(=O)(=O)N(F)[C]=O + [OH] (hydroxyl radical)", "bond_dissociation_enthalpy_kcal_per_mol": 106.4}
{"bond": "C-H", "radicals_formed": "[CH2]S(=O)(=O)N(F)C(=O)O + [H] (hydrogen atom)", "bond_dissociation_enthalpy_kcal_per_mol": 104.9}
{"bond": "C-N", "radicals_formed": "CS(=O)(=O)[N]F + O=[C]O", "bond_dissociation_enthalpy_kcal_per_mol": 80.2}
{"bond": "C-S", "radicals_formed": "[CH3] (methyl radical) + O=C(O)N(F)[S](=O)=O", "bond_dissociation_enthalpy_kcal_per_mol": 78.4}
{"bond": "F-N", "radicals_formed": "CS(=O)(=O)[N]C(=O)O + [F] (fluorine atom)", "bond_dissociation_enthalpy_kcal_per_mol": 65.6}
{"bond": "N-S", "radicals_formed": "C[S](=O)=O + O=C(O)[N]F", "bond_dissociation_enthalpy_kcal_per_mol": 57.1}

### CS(=O)(=O)NC(=O)O

{"bond": "O-H", "radicals_formed": "CS(=O)(=O)NC([O])=O + [H] (hydrogen atom)", "bond_dissociation_enthalpy_kcal_per_mol": 112.1}
{"bond": "N-H", "radicals_formed": "CS(=O)(=O)[N]C(=O)O + [H] (hydrogen atom)", "bond_dissociation_enthalpy_kcal_per_mol": 112.0}
{"bond": "C-O", "radicals_formed": "CS(=O)(=O)N[C]=O + [OH] (hydroxyl radical)", "bond_dissociation_enthalpy_kcal_per_mol": 109.4}
{"bond": "C-H", "radicals_formed": "[CH2]S(=O)(=O)NC(=O)O + [H] (hydrogen atom)", "bond_dissociation_enthalpy_kcal_per_mol": 104.9}
{"bond": "C-N", "radicals_formed": "CS([NH])(=O)=O + O=[C]O", "bond_dissociation_enthalpy_kcal_per_mol": 97.1}
{"bond": "N-S", "radicals_formed": "C[S](=O)=O + [NH]C(=O)O", "bond_dissociation_enthalpy_kcal_per_mol": 79.3}
{"bond": "C-S", "radicals_formed": "[CH3] (methyl radical) + O=C(O)N[S](=O)=O", "bond_dissociation_enthalpy_kcal_per_mol": 78.8}

### CS(=O)N(C(=O)O)c1ccc(C(F)(F)F)cc1

{"bond": "C-F", "radicals_formed": "CS(=O)N(C(=O)O)c1ccc([C](F)F)cc1 + [F] (fluorine atom)", "bond_dissociation_enthalpy_kcal_per_mol": 118.8}
{"bond": "C-H", "radicals_formed": "CS(=O)N(C(=O)O)c1c[c]c(C(F)(F)F)cc1 + [H] (hydrogen atom)", "bond_dissociation_enthalpy_kcal_per_mol": 114.6}
{"bond": "C-H", "radicals_formed": "CS(=O)N(C(=O)O)c1[c]cc(C(F)(F)F)cc1 + [H] (hydrogen atom)", "bond_dissociation_enthalpy_kcal_per_mol": 113.9}
{"bond": "C-C", "radicals_formed": "CS(=O)N(C(=O)O)c1cc[c]cc1 + F[C](F)F", "bond_dissociation_enthalpy_kcal_per_mol": 110.3}
{"bond": "O-H", "radicals_formed": "CS(=O)N(C([O])=O)c1ccc(C(F)(F)F)cc1 + [H] (hydrogen atom)", "bond_dissociation_enthalpy_kcal_per_mol": 109.1}
{"bond": "C-O", "radicals_formed": "CS(=O)N([C]=O)c1ccc(C(F)(F)F)cc1 + [OH] (hydroxyl radical)", "bond_dissociation_enthalpy_kcal_per_mol": 107.6}
{"bond": "C-H", "radicals_formed": "[CH2]S(=O)N(C(=O)O)c1ccc(C(F)(F)F)cc1 + [H] (hydrogen atom)", "bond_dissociation_enthalpy_kcal_per_mol": 102.8}
{"bond": "C-N", "radicals_formed": "CS(=O)[N]C(=O)O + FC(F)(F)c1cc[c]cc1", "bond_dissociation_enthalpy_kcal_per_mol": 94.0}
{"bond": "C-N", "radicals_formed": "CS(=O)[N]c1ccc(C(F)(F)F)cc1 + O=[C]O", "bond_dissociation_enthalpy_kcal_per_mol": 78.2}
{"bond": "C-S", "radicals_formed": "[CH3] (methyl radical) + O=[S]N(C(=O)O)c1ccc(C(F)(F)F)cc1", "bond_dissociation_enthalpy_kcal_per_mol": 55.7}
{"bond": "N-S", "radicals_formed": "C[S]=O + O=C(O)[N]c1ccc(C(F)(F)F)cc1", "bond_dissociation_enthalpy_kcal_per_mol": 47.4}

### CS(=O)N(O)C(=O)O

{"bond": "C-O", "radicals_formed": "CS(=O)N(O)[C]=O + [OH] (hydroxyl radical)", "bond_dissociation_enthalpy_kcal_per_mol": 111.0}
{"bond": "C-H", "radicals_formed": "[CH2]S(=O)N(O)C(=O)O + [H] (hydrogen atom)", "bond_dissociation_enthalpy_kcal_per_mol": 104.5}
{"bond": "O-H", "radicals_formed": "CS(=O)N([O])C(=O)O + [H] (hydrogen atom)", "bond_dissociation_enthalpy_kcal_per_mol": 79.9}
{"bond": "C-N", "radicals_formed": "CS(=O)[N]O + O=[C]O", "bond_dissociation_enthalpy_kcal_per_mol": 71.6}
{"bond": "C-S", "radicals_formed": "[CH3] (methyl radical) + O=[S]N(O)C(=O)O", "bond_dissociation_enthalpy_kcal_per_mol": 57.3}
{"bond": "N-O", "radicals_formed": "CS(=O)[N]C(=O)O + [OH] (hydroxyl radical)", "bond_dissociation_enthalpy_kcal_per_mol": 55.6}
{"bond": "N-S", "radicals_formed": "C[S]=O + O=C(O)[N]O", "bond_dissociation_enthalpy_kcal_per_mol": 36.3}